Conformers (calculated, isolated molecules, atoms numbered as in the SMILES, hydrogens last, machine-learned potential, ±0.1 kcal/mol)

**CC(=O)C/C=N/C(=O)CS**

conformer: shape | energy above the lowest (kcal/mol)
1: C1-C2-C4-C5 -172°; C2-C4-C5-N6 -104°; C5-N6-C7-O8 80°; N6-C7-C9-S10 75°; C7-C9-S10-H19 -69° | 0.00
2: C1-C2-C4-C5 -177°; C2-C4-C5-N6 120°; C5-N6-C7-O8 -54°; N6-C7-C9-S10 -171°; C7-C9-S10-H19 -21° | 1.33
3: C1-C2-C4-C5 -180°; C2-C4-C5-N6 -120°; C5-N6-C7-O8 46°; N6-C7-C9-S10 -74°; C7-C9-S10-H19 61° | 1.62
4: C1-C2-C4-C5 -174°; C2-C4-C5-N6 121°; C5-N6-C7-O8 -46°; N6-C7-C9-S10 74°; C7-C9-S10-H19 -62° | 1.64
5: C1-C2-C4-C5 -74°; C2-C4-C5-N6 112°; C5-N6-C7-O8 -44°; N6-C7-C9-S10 -52°; C7-C9-S10-H19 72° | 1.66

**CC(=O)C/C=N\C(=O)CS**

1: C1-C2-C4-C5 106°; C2-C4-C5-N6 -113°; C5-N6-C7-O8 67°; N6-C7-C9-S10 69°; C7-C9-S10-H19 -74° | 0.00
2: C1-C2-C4-C5 162°; C2-C4-C5-N6 -120°; C5-N6-C7-O8 -75°; N6-C7-C9-S10 -91°; C7-C9-S10-H19 -68° | 0.14
3: C1-C2-C4-C5 106°; C2-C4-C5-N6 -112°; C5-N6-C7-O8 70°; N6-C7-C9-S10 143°; C7-C9-S10-H19 49° | 0.79
4: C1-C2-C4-C5 -164°; C2-C4-C5-N6 49°; C5-N6-C7-O8 56°; N6-C7-C9-S10 -77°; C7-C9-S10-H19 63° | 1.17

**C#CCC(C)(C)CC**

1: C2-C3-C4-C5 64°; C3-C4-C7-C8 -56° | 0.00
2: C2-C3-C4-C5 -60°; C3-C4-C7-C8 -180° | 0.38
3: C2-C3-C4-C5 179°; C3-C4-C7-C8 -179° | 0.46
4: C2-C3-C4-C5 61°; C3-C4-C7-C8 -62° | 0.56
5: C2-C3-C4-C5 -166°; C3-C4-C7-C8 -62° | 1.91

**C#CCC[C@](C)(N)C#N**

1: C2-C3-C4-C5 -68°; C3-C4-C5-C6 -168°; C4-C5-N7-H18 -57° | 0.00
2: C2-C3-C4-C5 178°; C3-C4-C5-C6 179°; C4-C5-N7-H18 -69° | 0.17
3: C2-C3-C4-C5 173°; C3-C4-C5-C6 57°; C4-C5-N7-H18 -64° | 0.69
4: C2-C3-C4-C5 -85°; C3-C4-C5-C6 57°; C4-C5-N7-H18 -66° | 1.07
5: C2-C3-C4-C5 -73°; C3-C4-C5-C6 -174°; C4-C5-N7-H18 65° | 1.81